Reaction thermochemistry (computed, gas phase, 298.15 K, machine-learned potential, ±0.8 kcal/mol):

reaction                                                                                                     heat of reaction (kcal/mol)  Gibbs energy of reaction (kcal/mol)  log10 K
CS(=O)C(=O)CC(=O)S(C)(=O)=O + O ⇌ CSC(=O)CC(=O)S(C)(=O)=O + OO                                               44.8                         42.1                                 -30.9
CS(=O)(=O)C(=O)CC(=O)SCCl + Cl ⇌ CSC(=O)CC(=O)S(C)(=O)=O + ClCl                                              24.5                         23.5                                 -17.2
CCC(=O)SC + CS(=O)(=O)C=O ⇌ CSC(=O)CC(=O)S(C)(=O)=O + C                                                      -8.5                         -5.4                                 4.0
CSC(=O)C(Cl)C(=O)S(C)(=O)=O + Cl ⇌ CSC(=O)CC(=O)S(C)(=O)=O + ClCl                                            22.1                         21.2                                 -15.6
NC(=O)c1nc(C(=O)CCl)co1 + Cl ⇌ CC(=O)c1coc(C(N)=O)n1 + ClCl                                                  23.4                         22.5                                 -16.5
CC(=O)c1nc(C(N)=O)oc1[N+](=O)[O-] + O ⇌ CC(=O)c1coc(C(N)=O)n1 + O[N+](=O)[O-]                                14.4                         13.1                                 -9.6
CC + NC(=O)c1nc(C=O)co1 ⇌ CC(=O)c1coc(C(N)=O)n1 + C                                                          -10.7                        -10.2                                7.5
CC(=NO)c1coc(C(N)=O)n1 + O ⇌ CC(=O)c1coc(C(N)=O)n1 + NO                                                      12.3                         10.1                                 -7.4
CC(C)C(C#N)COc1cccc(Cl)c1 + Cl ⇌ CC(C)C(C#N)COc1ccccc1 + ClCl                                                28.5                         27.9                                 -20.4
CC(C)C + N#CCCOc1ccccc1 ⇌ CC(C)C(C#N)COc1ccccc1 + C                                                          -4.5                         -2.5                                 1.8
CC(C)C(COc1ccccc1)C(N)=O ⇌ CC(C)C(C#N)COc1ccccc1 + O                                                         17.7                         5.9                                  -4.3
CC(C)C(C#N)COc1ccc(Cl)cc1 + Cl ⇌ CC(C)C(C#N)COc1ccccc1 + ClCl                                                28.8                         28.1                                 -20.6
O=C(NC1CCCC(Sc2n[nH]cc2[N+](=O)[O-])C1)C1CCOCC1 + O ⇌ O=C(NC1CCCC(Sc2cc[nH]n2)C1)C1CCOCC1 + O[N+](=O)[O-]    26.8                         24.7                                 -18.1
O=C(NC1CCCC(Sc2cc(Cl)[nH]n2)C1)C1CCOCC1 + Cl ⇌ O=C(NC1CCCC(Sc2cc[nH]n2)C1)C1CCOCC1 + ClCl                    21.6                         21.5                                 -15.8
O=C(NC1CCCC(Sc2cc([N+](=O)[O-])[nH]n2)C1)C1CCOCC1 + O ⇌ O=C(NC1CCCC(Sc2cc[nH]n2)C1)C1CCOCC1 + O[N+](=O)[O-]  26.1                         24.4                                 -17.9